**Geometry, computed (isolated molecules, Å, at the energy minimum)**

CN(C)CNC(=O)CF, C5H11FN2O

20
CN(C)CNC(=O)CF C5H11FN2O
C -1.5842 -0.9560 0.7378
N -0.3556 -0.7471 1.4854
C -0.4033 0.4963 2.2304
C 0.8181 -0.8499 0.6583
N 0.9336 0.1486 -0.4021
C 0.5685 -0.1058 -1.6749
O 0.1400 -1.1693 -2.0860
C 0.7210 1.0487 -2.6437
F 1.2131 2.1893 -2.0260
H -1.7892 -0.1432 0.0274
H -1.5199 -1.8857 0.1779
H -2.4176 -1.0164 1.4354
H -0.5424 1.3770 1.5864
H -1.2364 0.4628 2.9302
H 0.5172 0.6210 2.8002
H 1.6965 -0.7596 1.2951
H 0.8213 -1.8199 0.1682
H 1.2640 1.0749 -0.1967
H -0.2531 1.2774 -3.0692
H 1.4084 0.7570 -3.4340

Rotational constants (GHz): 2.599, 0.973, 0.828

CN(C)CNC(=O)CP(C)(C)=O, C7H17N2O2P

29
CN(C)CNC(=O)CP(C)(C)=O C7H17N2O2P
C -1.5222 -2.1801 1.4423
N -1.7997 -0.8964 2.0623
C -0.6516 -0.4177 2.8101
C -2.2897 0.0733 1.1143
N -1.3863 0.4030 0.0170
C -0.5770 1.4868 0.0458
O -0.5323 2.2912 0.9614
C 0.2801 1.6697 -1.2030
P 1.1252 0.1642 -1.7513
C 2.3609 -0.1779 -0.4925
C 2.0476 0.6589 -3.2115
O 0.1814 -0.9552 -1.9884
H -0.6871 -2.1421 0.7283
H -1.2752 -2.9047 2.2164
H -2.4084 -2.5317 0.9148
H 0.2441 -0.2956 2.1839
H -0.4188 -1.1321 3.5983
H -0.8789 0.5471 3.2574
H -3.2075 -0.3161 0.6762
H -2.5014 1.0024 1.6372
H -1.2423 -0.2596 -0.7364
H 0.9919 2.4690 -1.0046
H -0.3663 1.9778 -2.0283
H 1.8575 -0.3961 0.4484
H 3.0307 0.6695 -0.3533
H 2.9355 -1.0528 -0.7928
H 2.6967 1.5085 -3.0043
H 1.3438 0.9208 -3.9995
H 2.6495 -0.1839 -3.5480

Rotational constants (GHz): 1.315, 0.503, 0.450

CN(C)CNC(=O)CS(C)(=O)=O, C6H14N2O3S

26
CN(C)CNC(=O)CS(C)(=O)=O C6H14N2O3S
C -0.9344 -0.2470 1.9757
N 0.3759 0.2565 2.3542
C 0.4213 1.7068 2.2719
C 1.4494 -0.3717 1.6347
N 1.4667 -0.1441 0.1871
C 0.9126 -1.0130 -0.6874
O 0.4743 -2.1113 -0.3894
C 0.8557 -0.5219 -2.1230
S -0.6222 0.4282 -2.4292
C -1.9304 -0.7209 -2.1594
O -0.6869 1.4427 -1.4138
O -0.6155 0.7998 -3.8116
H -1.6746 0.1371 2.6759
H -0.9357 -1.3340 2.0199
H -1.2283 0.0664 0.9648
H 0.1944 2.0866 1.2661
H 1.4080 2.0588 2.5726
H -0.3121 2.1272 2.9575
H 1.3954 -1.4482 1.7703
H 2.3927 -0.0023 2.0331
H 1.6371 0.7896 -0.1459
H 0.8623 -1.3685 -2.8038
H 1.6608 0.1678 -2.3760
H -1.8717 -1.4999 -2.9139
H -2.8479 -0.1477 -2.2710
H -1.8468 -1.1370 -1.1594

Rotational constants (GHz): 1.400, 0.523, 0.480

CN(C)CNC(=O)Cc1ccc(N)cc1, C11H17N3O

32
CN(C)CNC(=O)Cc1ccc(N)cc1 C11H17N3O
C 0.2840 0.7428 2.8778
N -1.1652 0.6799 2.8688
C -1.7359 1.9176 2.3647
C -1.6589 -0.4802 2.1668
N -1.3287 -0.5436 0.7497
C -2.1911 -0.1435 -0.2182
O -3.3289 0.2298 0.0101
C -1.6659 -0.2164 -1.6503
C -0.1824 -0.3913 -1.8005
C 0.6771 0.7070 -1.7402
C 2.0532 0.5538 -1.8237
C 2.6170 -0.7159 -1.9722
N 4.0027 -0.8799 -1.9981
C 1.7666 -1.8206 -2.0321
C 0.3897 -1.6540 -1.9487
H 0.6904 -0.1908 3.2663
H 0.7128 0.9249 1.8806
H 0.6050 1.5528 3.5308
H -2.8204 1.8416 2.3482
H -1.4437 2.7359 3.0210
H -1.3962 2.1552 1.3465
H -2.7436 -0.4974 2.2318
H -1.2498 -1.3675 2.6481
H -0.3964 -0.7919 0.4671
H -2.2006 -1.0398 -2.1262
H -2.0064 0.6975 -2.1355
H 0.2616 1.7006 -1.6266
H 2.6983 1.4215 -1.7736
H 4.5095 -0.0738 -2.3233
H 4.3125 -1.7175 -2.4616
H 2.1854 -2.8121 -2.1459
H -0.2518 -2.5248 -2.0016

Rotational constants (GHz): 0.945, 0.350, 0.294